**Computed vibrations (isolated molecules, harmonic)**

O=[N+]([O-])[C@H]1CO[C@@H](S)C1, C4H7NO3S:

Harmonic vibrations (cm^-1): 32, 92, 166, 244, 280, 329, 339, 409, 436, 610, 666, 717, 737, 754, 866, 900, 947, 961, 1004, 1041, 1084, 1099, 1122, 1214, 1258, 1277, 1326, 1331, 1335, 1347, 1389, 1415, 1483, 1514, 1612, 2701, 3034, 3090, 3132, 3149, 3158, 3166
Zero-point energy: 75.4 kcal/mol
Entropy at 298.15 K (vibrations below 60 cm^-1 counted as 60): 381.2 J/(mol K)
Rotational constants (GHz): 2.505, 1.031, 0.869

O=C(CO)[C@H](O)CO, C4H8O4:

Harmonic vibrations (cm^-1): 74, 90, 129, 194, 228, 322, 340, 375, 409, 452, 476, 507, 626, 774, 831, 920, 967, 1030, 1080, 1100, 1154, 1176, 1233, 1253, 1280, 1322, 1359, 1383, 1426, 1446, 1462, 1494, 1512, 1765, 2987, 3012, 3045, 3056, 3112, 3727, 3754, 3814
Zero-point energy: 81.1 kcal/mol
Entropy at 298.15 K (vibrations below 60 cm^-1 counted as 60): 384.0 J/(mol K)
Rotational constants (GHz): 3.171, 1.437, 1.168

C=C(C)[C@H]1C=CCC[C@H]1N(C)C, C11H19N:

Harmonic vibrations (cm^-1): 70, 85, 114, 131, 161, 219, 245, 256, 267, 296, 313, 354, 384, 389, 432, 448, 500, 513, 554, 654, 693, 736, 738, 788, 870, 898, 908, 929, 966, 990, 996, 1026, 1027, 1064, 1069, 1069, 1081, 1100, 1112, 1135, 1176, 1183, 1211, 1264, 1267, 1298, 1300, 1321, 1336, 1342, 1373, 1382, 1402, 1409, 1427, 1441, 1454, 1472, 1484, 1490, 1495, 1500, 1507, 1512, 1517, 1525, 1691, 1708, 2867, 2928, 2935, 3014, 3029, 3033, 3062, 3076, 3090, 3094, 3105, 3119, 3125, 3134, 3141, 3150, 3152, 3172, 3221
Zero-point energy: 176.6 kcal/mol
Entropy at 298.15 K (vibrations below 60 cm^-1 counted as 60): 453.4 J/(mol K)
Rotational constants (GHz): 1.055, 0.943, 0.634

C=C(C)[C@H]1C=CCC[C@@H]1N(C)C, C11H19N:

Harmonic vibrations (cm^-1): 59, 65, 98, 143, 154, 205, 226, 253, 255, 259, 298, 312, 363, 392, 433, 455, 482, 537, 556, 577, 681, 722, 744, 830, 885, 896, 910, 928, 953, 983, 998, 1018, 1045, 1061, 1067, 1069, 1081, 1105, 1108, 1123, 1182, 1192, 1200, 1235, 1250, 1269, 1303, 1313, 1349, 1353, 1374, 1379, 1402, 1411, 1425, 1444, 1446, 1472, 1483, 1485, 1490, 1496, 1502, 1508, 1512, 1524, 1695, 1703, 2945, 2960, 3000, 3015, 3024, 3025, 3034, 3062, 3068, 3071, 3083, 3094, 3117, 3119, 3125, 3138, 3151, 3173, 3226
Zero-point energy: 176.1 kcal/mol
Entropy at 298.15 K (vibrations below 60 cm^-1 counted as 60): 462.6 J/(mol K)
Rotational constants (GHz): 0.998, 0.960, 0.596

COCN(C)/C=C/C(=O)O, C6H11NO3:

Harmonic vibrations (cm^-1): 44, 57, 94, 123, 138, 155, 197, 240, 278, 312, 362, 398, 472, 546, 591, 607, 675, 755, 817, 884, 946, 994, 1008, 1068, 1104, 1139, 1150, 1159, 1184, 1225, 1246, 1304, 1319, 1349, 1410, 1423, 1451, 1477, 1482, 1491, 1502, 1505, 1518, 1531, 1679, 1777, 3008, 3024, 3029, 3075, 3091, 3115, 3150, 3153, 3179, 3233, 3783
Zero-point energy: 110.1 kcal/mol
Entropy at 298.15 K (vibrations below 60 cm^-1 counted as 60): 439.7 J/(mol K)
Rotational constants (GHz): 2.570, 0.618, 0.554

COCN(C)/C=C\C(=O)O, C6H11NO3:

Harmonic vibrations (cm^-1): 35, 52, 76, 111, 161, 203, 240, 244, 286, 323, 371, 416, 481, 561, 592, 613, 738, 777, 809, 834, 941, 955, 978, 1070, 1096, 1148, 1153, 1160, 1187, 1214, 1249, 1290, 1324, 1340, 1422, 1445, 1467, 1480, 1488, 1497, 1500, 1504, 1520, 1535, 1672, 1766, 3003, 3016, 3050, 3077, 3107, 3134, 3144, 3148, 3153, 3217, 3781
Zero-point energy: 110.3 kcal/mol
Entropy at 298.15 K (vibrations below 60 cm^-1 counted as 60): 434.6 J/(mol K)
Rotational constants (GHz): 2.667, 0.692, 0.685